Computed reaction enthalpies from bond strengths (gas phase, 298.15 K, bond dissociation enthalpies in kcal/mol, ±0.5 kcal/mol)

O=[N+]([O-])c1cn[nH]n1 + [H][H] -> c1cn[nH]n1 + O=[NH+][O-]: ΔH -13.1 kcal/mol
  broken: C-N in O=[N+]([O-])c1cn[nH]n1 73.2, H-H in [H][H] 104.1
  formed: C-H in c1cn[nH]n1 120.0, N-H in O=[NH+][O-] 70.4